Computed bond dissociation enthalpies (gas phase, 298.15 K, ±2 kJ/mol)

**COCCSSCC(F)F**

bond: radicals formed | bond dissociation enthalpy (kJ/mol)
- C-O: methyl radical, [CH3] + [O]CCSSCC(F)F | 354.7
- C-O: methoxy radical, C[O] + [CH2]CSSCC(F)F | 354.9
- C-C: [CH2]OC + [CH2]SSCC(F)F | 342.4
- C-S: [CH2]COC + FC(F)CS[S] | 256.0
- S-S: COCC[S] + FC(F)C[S] | 276.8
- C-S: COCCS[S] + [CH2]C(F)F | 250.7
- C-C: [CH2]SSCCOC + F[CH]F | 372.0
- C-F: COCCSSC[CH]F + fluorine atom, [F] | 502.9
- C-H: [CH2]OCCSSCC(F)F + hydrogen atom, [H] | 403.9
- C-H: CO[CH]CSSCC(F)F + hydrogen atom, [H] | 389.3
- C-H: COC[CH]SSCC(F)F + hydrogen atom, [H] | 395.9
- C-H: COCCSS[CH]C(F)F + hydrogen atom, [H] | 403.3
- C-H: COCCSSC[C](F)F + hydrogen atom, [H] | 423.0

**CC(=O)NC1CC([N+](=O)[O-])CCC1=O**

- C-C: methyl radical, [CH3] + O=[C]NC1CC([N+](=O)[O-])CCC1=O | 374.9
- C-N: acetyl radical, C[C]=O + [NH]C1CC([N+](=O)[O-])CCC1=O | 409.0
- C-N: CC([NH])=O + O=C1[CH]CC([N+](=O)[O-])CC1 | 375.7
- C-H: [CH2]C(=O)NC1CC([N+](=O)[O-])CCC1=O + hydrogen atom, [H] | 411.8
- N-H: CC(=O)[N]C1CC([N+](=O)[O-])CCC1=O + hydrogen atom, [H] | 458.3
- C-H: CC(=O)N[C]1CC([N+](=O)[O-])CCC1=O + hydrogen atom, [H] | 335.5
- C-H: CC(=O)NC1[CH]C([N+](=O)[O-])CCC1=O + hydrogen atom, [H] | 420.0
- C-H: CC(=O)NC1C[C]([N+](=O)[O-])CCC1=O + hydrogen atom, [H] | 399.3
- C-H: CC(=O)NC1CC([N+](=O)[O-])[CH]CC1=O + hydrogen atom, [H] | 413.9
- C-H: CC(=O)NC1CC([N+](=O)[O-])C[CH]C1=O + hydrogen atom, [H] | 388.1
- C-N: CC(=O)NC1C[CH]CCC1=O + O=[N+][O-] | 253.0

**C1CC2OCNCC2O1**

- C-H: [CH]1CC2OCNCC2O1 + hydrogen atom, [H] | 394.7
- C-H: [CH]1COC2CNCOC12 + hydrogen atom, [H] | 420.1
- C-H: C1NCC2OCC[C]2O1 + hydrogen atom, [H] | 412.1
- C-H: [CH]1NCC2OCCC2O1 + hydrogen atom, [H] | 407.7
- N-H: C1CC2OC[N]CC2O1 + hydrogen atom, [H] | 411.1
- C-H: [CH]1NCOC2CCOC12 + hydrogen atom, [H] | 402.5
- C-H: C1CC2OCNC[C]2O1 + hydrogen atom, [H] | 395.7

**O=C(NC(CO)C(=O)O)c1ccccc1**

- C-N: O=[C]c1ccccc1 + [NH]C(CO)C(=O)O | 421.2
- C-N: [NH]C(=O)c1ccccc1 + O=C(O)[CH]CO | 391.0
- C-C: O=C(O)[CH]NC(=O)c1ccccc1 + [CH2]O | 314.3
- C-O: [CH2]C(NC(=O)c1ccccc1)C(=O)O + hydroxyl radical, [OH] | 417.4
- C-C: O=C(N[CH]CO)c1ccccc1 + O=[C]O | 371.7
- C-O: O=[C]C(CO)NC(=O)c1ccccc1 + hydroxyl radical, [OH] | 476.1
- C-C: O=[C]NC(CO)C(=O)O + phenyl radical, [c]1ccccc1 | 441.8
- N-H: O=C([N]C(CO)C(=O)O)c1ccccc1 + hydrogen atom, [H] | 462.6
- C-H: O=C(O)[C](CO)NC(=O)c1ccccc1 + hydrogen atom, [H] | 361.0
- C-H: O=C(NC([CH]O)C(=O)O)c1ccccc1 + hydrogen atom, [H] | 406.6
- O-H: [O]CC(NC(=O)c1ccccc1)C(=O)O + hydrogen atom, [H] | 460.1
- O-H: [O]C(=O)C(CO)NC(=O)c1ccccc1 + hydrogen atom, [H] | 480.3
- C-H: O=C(NC(CO)C(=O)O)c1[c]cccc1 + hydrogen atom, [H] | 477.4
- C-H: O=C(NC(CO)C(=O)O)c1c[c]ccc1 + hydrogen atom, [H] | 473.4
- C-H: O=C(NC(CO)C(=O)O)c1cc[c]cc1 + hydrogen atom, [H] | 473.0

**N#CC1COC1=O**

- C-C: [C]#N + O=C1[CH]CO1 | 478.4
- C-H: N#C[C]1COC1=O + hydrogen atom, [H] | 389.8
- C-H: N#CC1[CH]OC1=O + hydrogen atom, [H] | 429.6

**CC(CCF)S(C)(=O)=O**

- C-C: methyl radical, [CH3] + CS(=O)(=O)[CH]CCF | 376.4
- C-C: C[CH]S(C)(=O)=O + [CH2]CF | 376.9
- C-C: [CH2]C(C)S(C)(=O)=O + [CH2]F | 379.0
- C-F: [CH2]CC(C)S(C)(=O)=O + fluorine atom, [F] | 472.5
- C-S: C[CH]CCF + C[S](=O)=O | 296.7
- C-S: CC(CCF)[S](=O)=O + methyl radical, [CH3] | 296.9
- C-H: [CH2]C(CCF)S(C)(=O)=O + hydrogen atom, [H] | 420.4
- C-H: C[C](CCF)S(C)(=O)=O + hydrogen atom, [H] | 402.1
- C-H: CC([CH]CF)S(C)(=O)=O + hydrogen atom, [H] | 411.8
- C-H: CC(C[CH]F)S(C)(=O)=O + hydrogen atom, [H] | 415.5
- C-H: [CH2]S(=O)(=O)C(C)CCF + hydrogen atom, [H] | 435.4

**CCc1cc2ccccc2[nH]1**

- C-C: methyl radical, [CH3] + [CH2]c1cc2ccccc2[nH]1 | 311.3
- C-C: ethyl radical, [CH2]C + [c]1cc2ccccc2[nH]1 | 459.9
- C-H: [CH2]Cc1cc2ccccc2[nH]1 + hydrogen atom, [H] | 423.4
- C-H: C[CH]c1cc2ccccc2[nH]1 + hydrogen atom, [H] | 353.7
- C-H: CCc1[c]c2ccccc2[nH]1 + hydrogen atom, [H] | 500.8
- C-H: CCc1cc2[c]cccc2[nH]1 + hydrogen atom, [H] | 471.7
- C-H: CCc1cc2c[c]ccc2[nH]1 + hydrogen atom, [H] | 472.6
- C-H: CCc1cc2cc[c]cc2[nH]1 + hydrogen atom, [H] | 472.4
- C-H: CCc1cc2ccc[c]c2[nH]1 + hydrogen atom, [H] | 473.4
- N-H: CCC1=Cc2ccccc2[N]1 + hydrogen atom, [H] | 380.3